Computed bond lengths and angles (gas phase, atoms numbered as in the SMILES, hydrogens last)

C[Si](C)(C)[C@@H]1C[C@@H](C(=O)O)CCC[C@H]2CCCC[C@H]21

bond: length (Å)
C1-Si2: 1.874
Si2-C3: 1.877
Si2-C4: 1.877
Si2-C5: 1.906
C5-C6: 1.541
C6-C7: 1.548
C7-C8: 1.509
C8=O9: 1.204
C8-O10: 1.354
C7-C11: 1.530
C11-C12: 1.538
C12-C13: 1.533
C13-C14: 1.529
C14-C15: 1.526
C15-C16: 1.525
C16-C17: 1.525
C17-C18: 1.525
C18-C19: 1.535
C19-C5: 1.555
C19-C14: 1.537
C1-H20: 1.092
C1-H21: 1.092
C1-H22: 1.089
C3-H23: 1.087
C3-H24: 1.092
C3-H25: 1.092
C4-H26: 1.090
C4-H27: 1.092
C4-H28: 1.092
C5-H29: 1.097
C6-H30: 1.092
C6-H31: 1.093
C7-H32: 1.092
O10-H33: 0.966
C11-H34: 1.094
C11-H35: 1.089
C12-H36: 1.095
C12-H37: 1.091
C13-H38: 1.094
C13-H39: 1.093
C14-H40: 1.099
C15-H41: 1.095
C15-H42: 1.093
C16-H43: 1.094
C16-H44: 1.092
C17-H45: 1.092
C17-H46: 1.089
C18-H47: 1.095
C18-H48: 1.092
C19-H49: 1.091

angle: value (degrees)
C1-Si2-C3: 111.3
C1-Si2-C4: 106.3
C1-Si2-C5: 114.6
C3-Si2-C4: 104.1
C3-Si2-C5: 112.6
C4-Si2-C5: 107.0
Si2-C5-C6: 107.7
Si2-C5-C19: 124.2
C6-C5-C19: 109.6
C5-C6-C7: 115.3
C6-C7-C8: 106.1
C6-C7-C11: 115.0
C8-C7-C11: 110.9
C7-C8-O9: 126.7

C[Si](C)(C)[C@@H]1C[C@H](C(=O)O)CCC[C@@H]2CCCC[C@@H]21

bond: length (Å)
C1-Si2: 1.875
Si2-C3: 1.873
Si2-C4: 1.871
Si2-C5: 1.893
C5-C6: 1.545
C6-C7: 1.535
C7-C8: 1.510
C8=O9: 1.205
C8-O10: 1.353
C7-C11: 1.537
C11-C12: 1.524
C12-C13: 1.530
C13-C14: 1.542
C14-C15: 1.534
C15-C16: 1.524
C16-C17: 1.523
C17-C18: 1.526
C18-C19: 1.531
C19-C5: 1.543
C19-C14: 1.547
C1-H20: 1.091
C1-H21: 1.092
C1-H22: 1.090
C3-H23: 1.091
C3-H24: 1.092
C3-H25: 1.091
C4-H26: 1.091
C4-H27: 1.091
C4-H28: 1.091
C5-H29: 1.099
C6-H30: 1.095
C6-H31: 1.086
C7-H32: 1.092
O10-H33: 0.966
C11-H34: 1.092
C11-H35: 1.090
C12-H36: 1.093
C12-H37: 1.093
C13-H38: 1.093
C13-H39: 1.088
C14-H40: 1.095
C15-H41: 1.095
C15-H42: 1.092
C16-H43: 1.091
C16-H44: 1.094
C17-H45: 1.091
C17-H46: 1.095
C18-H47: 1.091
C18-H48: 1.093
C19-H49: 1.098

angle: value (degrees)
C1-Si2-C3: 107.9
C1-Si2-C4: 109.0
C1-Si2-C5: 114.0
C3-Si2-C4: 109.6
C3-Si2-C5: 106.0
C4-Si2-C5: 110.2
Si2-C5-C6: 110.0
Si2-C5-C19: 114.3
C6-C5-C19: 115.7
C5-C6-C7: 114.6
C6-C7-C8: 112.7
C6-C7-C11: 116.5
C8-C7-C11: 108.6
C7-C8-O9: 124.8

C[Si](C)(C)[C@@H]1C[C@@H](C(F)(F)F)[C@@H](SC2CCOCC2)[C@H]1NN

bond: length (Å)
C1-Si2: 1.866
Si2-C3: 1.875
Si2-C4: 1.870
Si2-C5: 1.888
C5-C6: 1.541
C6-C7: 1.548
C7-C8: 1.511
C8-F9: 1.341
C8-F10: 1.345
C8-F11: 1.336
C7-C12: 1.559
C12-S13: 1.806
S13-C14: 1.816
C14-C15: 1.525
C15-C16: 1.522
C16-O17: 1.414
O17-C18: 1.416
C18-C19: 1.521
C12-C20: 1.533
C20-N21: 1.457
N21-N22: 1.428
C20-C5: 1.539
C19-C14: 1.525
C1-H23: 1.091
C1-H24: 1.091
C1-H25: 1.091
C3-H26: 1.091
C3-H27: 1.092
C3-H28: 1.092
C4-H29: 1.091
C4-H30: 1.091
C4-H31: 1.091
C5-H32: 1.096
C6-H33: 1.091
C6-H34: 1.089
C7-H35: 1.090
C12-H36: 1.088
C14-H37: 1.093
C15-H38: 1.091
C15-H39: 1.093
C16-H40: 1.099
C16-H41: 1.088
C18-H42: 1.088
C18-H43: 1.098
C19-H44: 1.093
C19-H45: 1.091
C20-H46: 1.090
N21-H47: 1.013
N22-H48: 1.014
N22-H49: 1.010

angle: value (degrees)
C1-Si2-C3: 109.4
C1-Si2-C4: 109.7
C1-Si2-C5: 108.5
C3-Si2-C4: 108.6
C3-Si2-C5: 112.9
C4-Si2-C5: 107.8
Si2-C5-C6: 115.0
Si2-C5-C20: 115.6
C6-C5-C20: 103.5
C5-C6-C7: 106.1
C6-C7-C8: 110.1
C6-C7-C12: 105.3
C8-C7-C12: 117.8
C7-C8-F9: 113.3